Geometry and vibrations (computed, gas phase, Å, at the energy minimum)

C=CO[C@H](/C=C/C(=O)OC)C(N)=O, C8H11NO4

Frequencies (harmonic, cm-1): 31, 45, 62, 90, 99, 116, 155, 162, 205, 221, 245, 273, 281, 317, 343, 450, 459, 538, 558, 625, 626, 702, 708, 731, 789, 851, 864, 924, 945, 966, 983, 1011, 1015, 1056, 1098, 1124, 1186, 1205, 1227, 1233, 1287, 1302, 1338, 1357, 1365, 1400, 1446, 1478, 1496, 1509, 1609, 1683, 1715, 1776, 1786, 3038, 3066, 3147, 3180, 3181, 3191, 3213, 3216, 3276, 3611, 3754
Zero-point energy: 5.142 eV
Entropy at 298.15 K (vibrations below 60 cm^-1 counted as 60): 501.2 J/(mol K)
Rotational constants (GHz): 1.135, 0.428, 0.353

24
C8H11NO4
H -0.6636 0.6553 1.6907
C 0.5718 1.5142 -2.1489
O -0.6283 1.0541 -1.6915
C -0.4123 0.4414 0.6594
O 0.6683 -1.3182 2.6271
C 0.3313 -0.6221 0.3625
C -0.9810 1.3806 -0.3595
H 1.1893 -3.8376 2.5401
H 2.7219 -2.9524 2.5565
H 0.6574 1.3290 -3.2093
C 0.8247 -1.4996 1.4457
H 1.4886 2.2682 -0.3843
C 1.5361 2.1072 -1.4495
C 1.9980 -3.4569 1.9219
H -0.6638 2.4033 -0.1349
H 2.4683 -4.2590 1.3652
O -3.0104 1.7243 0.8322
H 2.4205 2.4287 -1.9745
H -2.7082 0.7402 -2.1495
C -2.5066 1.3834 -0.2183
H 0.5957 -0.8787 -0.6525
H -4.1932 0.9625 -1.2584
N -3.1919 0.9848 -1.3070
O 1.4876 -2.5528 0.9369

C=CO[C@H](/C=C\C(=O)OC)C(N)=O, C8H11NO4

Frequencies (harmonic, cm-1): 19, 35, 54, 83, 113, 122, 157, 174, 206, 223, 262, 281, 313, 355, 372, 409, 487, 526, 565, 618, 627, 697, 713, 723, 764, 832, 867, 903, 945, 987, 998, 1012, 1040, 1050, 1087, 1110, 1186, 1217, 1228, 1234, 1266, 1303, 1349, 1365, 1394, 1439, 1452, 1481, 1496, 1508, 1606, 1682, 1708, 1772, 1775, 3067, 3110, 3150, 3163, 3174, 3183, 3206, 3212, 3272, 3609, 3752
Zero-point energy: 5.151 eV
Entropy at 298.15 K (vibrations below 60 cm^-1 counted as 60): 495.9 J/(mol K)
Rotational constants (GHz): 1.167, 0.519, 0.407

24
C8H11NO4
C -2.5168 -0.2619 1.1623
H 1.2033 -4.0613 -1.1883
H 0.0760 1.8924 -1.9121
N 0.4889 -3.4026 -0.9413
O -1.5106 -1.9162 -0.2891
H -0.8621 -0.2861 -2.1885
H -1.6522 0.3744 1.2692
H -3.4144 -1.9952 0.3424
C 0.8462 -2.1202 -0.7252
H 2.6680 4.2414 0.6139
H -0.0395 -0.8478 0.7144
H 1.4876 3.5792 1.7803
O 1.4903 2.7946 -0.1414
C 2.1868 3.3436 0.9826
C -2.5345 -1.3755 0.4329
H -0.4580 -3.6944 -0.7917
H -3.4219 0.0113 1.6807
O 0.7690 1.1631 1.2188
O 1.9746 -1.6897 -0.8476
C -0.3720 -0.0419 -1.2527
H 2.9229 2.6341 1.3507
C 0.1389 1.1811 -1.1014
C -0.2879 -1.1877 -0.2893
C 0.8174 1.6653 0.1205

CC/C=C\[C@H](O)C1CC1, C8H14O

Frequencies (harmonic, cm-1): 24, 46, 76, 154, 185, 219, 242, 305, 325, 347, 451, 463, 562, 580, 770, 781, 802, 836, 876, 885, 952, 954, 1008, 1032, 1046, 1051, 1071, 1085, 1099, 1118, 1134, 1191, 1200, 1223, 1270, 1287, 1303, 1328, 1344, 1352, 1412, 1439, 1464, 1475, 1496, 1505, 1515, 1522, 1709, 3020, 3037, 3040, 3092, 3116, 3118, 3131, 3142, 3149, 3154, 3169, 3230, 3243, 3831
Zero-point energy: 5.579 eV
Entropy at 298.15 K (vibrations below 60 cm^-1 counted as 60): 420.1 J/(mol K)
Rotational constants (GHz): 2.249, 0.998, 0.786

23
C8H14O
H 0.1095 2.1484 -1.4539
H -1.1038 3.3279 -0.9705
H -1.6031 2.0321 1.3215
H 1.7029 -1.1957 1.8083
H -0.4164 0.2836 2.3674
H -1.5809 0.3131 -1.2345
H 3.1160 -0.1551 0.0190
C 2.0413 -2.0964 -0.1849
H 1.6703 -0.0972 -1.0840
H 1.4384 -2.5916 -0.9317
C -0.9586 2.3633 -1.4565
C 2.1784 -0.6008 -0.2736
H -1.6813 -2.0322 1.4414
C -1.7302 1.2648 -0.7267
H -2.7986 1.4858 -0.7811
C 1.3250 -1.2170 0.7949
C -0.1637 -1.0781 0.6818
H -0.4233 -1.1031 -0.3810
H -1.2891 2.4533 -2.4903
C -1.3291 1.1748 0.7139
O -0.7427 -2.2066 1.3422
H 2.8877 -2.6649 0.1671
C -0.6485 0.1915 1.3113

CC(C)(C)c1cc2ccc(S(C)(=O)=O)cc2o1, C13H16O3S

Frequencies (harmonic, cm-1): 30, 39, 63, 100, 104, 176, 198, 216, 224, 232, 242, 273, 290, 295, 316, 323, 335, 358, 375, 414, 442, 461, 502, 519, 539, 560, 628, 637, 704, 711, 761, 781, 809, 812, 846, 861, 904, 932, 951, 959, 964, 969, 974, 975, 981, 1052, 1054, 1081, 1119, 1146, 1179, 1201, 1243, 1247, 1265, 1269, 1318, 1340, 1350, 1372, 1392, 1399, 1403, 1430, 1458, 1459, 1463, 1485, 1495, 1496, 1505, 1509, 1510, 1527, 1618, 1636, 1655, 3034, 3035, 3038, 3059, 3112, 3114, 3115, 3118, 3126, 3129, 3165, 3176, 3197, 3213, 3220, 3268
Zero-point energy: 7.289 eV
Entropy at 298.15 K (vibrations below 60 cm^-1 counted as 60): 534.9 J/(mol K)
Rotational constants (GHz): 1.224, 0.191, 0.178

33
C13H16O3S
H -1.7529 5.9114 0.6301
C -1.2770 1.4728 0.1878
C 1.4977 -2.5235 2.0791
C 0.9181 -2.8125 0.6903
C -1.1772 5.0090 0.4360
C 0.5986 -1.5183 0.0139
C 0.3548 0.3220 -1.2383
H -0.7863 -3.8692 -0.1472
H -1.9131 1.5110 1.0597
H 2.4080 -1.9293 2.0017
H 1.7338 -1.3678 -1.8294
O -2.5573 4.5390 -1.7037
O -0.3081 -0.7151 0.6657
H -0.3152 5.2316 -0.1862
H -0.1389 -4.5792 1.3375
C 0.3412 1.3723 -2.1603
H 1.7399 -3.4623 2.5776
C -1.2607 2.5039 -0.7454
C -0.4723 2.4643 -1.9039
C -0.4519 0.4022 -0.0976
C -0.3634 -3.6404 0.8307
C 1.0286 -0.9440 -1.1371
H 2.8669 -3.0164 -0.2474
S -2.2602 3.9230 -0.4440
H -0.8817 4.5353 1.3677
H 1.5518 -3.7977 -1.1392
H 0.7824 -1.9807 2.6942
H 0.9414 1.3344 -3.0578
O -3.3128 3.5450 0.4529
H -0.5309 3.2879 -2.6009
H -1.1112 -3.1045 1.4126
H 2.1692 -4.5252 0.3448
C 1.9389 -3.5791 -0.1441

N#C[C@]1(NS(=O)(=O)C2(/C=N/O)CC2)CCC[C@]1(Cl)OB(O)O, C10H15BClN3O6S

Frequencies (harmonic, cm-1): 22, 28, 42, 52, 62, 76, 82, 90, 123, 129, 137, 163, 165, 183, 203, 231, 239, 247, 290, 302, 334, 340, 349, 369, 387, 412, 423, 425, 458, 474, 479, 483, 492, 537, 547, 556, 584, 627, 638, 669, 684, 720, 734, 746, 797, 826, 850, 873, 887, 912, 914, 936, 957, 984, 999, 1004, 1023, 1031, 1048, 1050, 1071, 1076, 1105, 1116, 1159, 1178, 1203, 1207, 1216, 1239, 1249, 1254, 1288, 1293, 1316, 1333, 1351, 1356, 1397, 1422, 1448, 1456, 1460, 1475, 1490, 1496, 1500, 1517, 1689, 2278, 3073, 3085, 3107, 3130, 3143, 3156, 3157, 3165, 3169, 3253, 3263, 3571, 3837, 3880, 3890
Zero-point energy: 7.497 eV
Entropy at 298.15 K (vibrations below 60 cm^-1 counted as 60): 659.5 J/(mol K)
Rotational constants (GHz): 0.408, 0.173, 0.162

37
C10H15BClN3O6S
H 2.6842 -0.8074 2.8254
O 0.8479 3.2012 -2.7793
H 0.0251 1.6349 1.8544
C -1.9096 1.1609 -1.7023
S -2.3013 0.7674 -0.0253
O 2.1198 -3.2661 2.9505
H 1.4934 2.9628 -3.4487
H 2.9012 1.3800 1.0234
C -3.0833 1.1459 -2.6675
H 0.7353 1.9957 0.2848
C 0.2384 -0.1005 0.6319
H 2.4574 -4.1021 3.2757
H 2.8625 -0.9543 1.0776
H -0.9374 3.0965 -1.2284
H -2.3523 -0.9042 -2.3362
H -4.0493 0.9061 -2.2523
O -2.1537 1.9714 0.7221
B 1.2806 -3.4384 1.8997
C 0.7183 1.2777 1.0996
C 2.1241 1.0109 1.6884
Cl -0.0615 -0.7899 3.2449
C 0.8399 -1.0434 1.7155
N 0.0128 2.0821 -2.7543
O 0.6805 -2.3553 1.2918
C 0.9179 -0.4585 -0.6400
H -3.0538 1.9132 -3.4259
C 2.2596 -0.5144 1.8725
N -1.1880 -0.3046 0.5157
O -3.5141 0.0170 -0.0242
N 1.4457 -0.7459 -1.6283
H -1.4563 -1.2565 0.3067
C -2.0556 0.0626 -2.7147
H 0.4277 -4.6720 0.6624
O 1.0219 -4.6803 1.4133
H -1.3223 0.0627 -3.5051
C -0.8847 2.2149 -1.8607
H 2.2290 1.5298 2.6374